## Calculated geometry (isolated molecules, Å, at the energy minimum)

21
C6H10O5
O 0.2553 2.1823 1.1470
H -1.0878 0.4179 2.8959
H 1.8053 1.4388 -0.6392
H -1.6289 1.4562 -0.9619
O -0.7594 1.8817 -0.8940
H 0.2718 -0.5005 2.2609
C -0.1141 1.2417 0.1612
H 1.9556 -0.5224 -1.9907
C 1.1830 0.6025 -0.3230
O 0.3691 -2.1097 0.0418
H 1.6828 0.1117 0.5103
H -1.3524 -1.2341 2.2927
H 0.3331 0.0642 -2.2384
C 0.4897 -1.7092 -1.0883
O 0.1877 -2.4638 -2.1594
C 1.0020 -0.3551 -1.4875
H -0.4220 2.8643 1.1351
H -0.1235 -3.3115 -1.8176
C -1.1081 0.2438 0.7970
C -0.7917 -0.3170 2.1471
O -2.1477 0.0185 0.2109

Structure: CC(=O)C(O)(O)CCC(=O)O

23
C6H13NO3
H -0.1320 1.7842 2.9198
C -0.8796 -2.6980 -0.9104
C 0.4517 -0.1134 0.2331
H -1.7330 -2.3540 -0.3318
C -0.3165 -1.5765 -1.7308
H -1.5973 0.8041 -0.1702
H -0.4168 0.0518 2.7256
H 0.4394 3.1295 1.0789
H 0.1413 -0.9754 0.8222
C 0.2013 0.8870 2.4017
H 0.3544 0.2337 -2.8665
H -1.1602 -3.5168 -1.5651
C 0.8146 2.2587 0.5447
O 0.3544 0.6934 -2.0149
H 1.8854 2.1482 0.7650
H -0.1157 -3.0516 -0.2163
C -0.2783 -0.1625 -1.1164
H 1.5341 -0.1723 0.0670
H 0.6943 2.4144 -0.5220
O 0.0782 -1.7277 -2.8656
H 1.2424 0.6891 2.6933
N 0.0603 1.0822 0.9672
O -1.6224 0.1718 -0.9086

Structure: CC(=O)C(O)(O)CN(C)C

20
C5H10O4S
H 0.5773 0.6669 -1.6477
C -0.5651 -1.8638 -0.0958
O 0.3198 -0.2745 -1.5755
C -0.3036 0.5273 0.6325
S 0.7653 1.9780 0.5428
H 0.0270 4.1221 1.1634
H -0.8829 -3.7998 -0.9090
O 1.5838 -0.8466 0.2805
C -0.1014 -3.0474 -0.8966
C -0.4429 3.1423 1.1689
H 2.0952 -1.1922 -0.4570
H -0.7121 2.8632 2.1865
C 0.2853 -0.5857 -0.2220
H -1.2931 0.7890 0.2623
H 0.7889 -3.4644 -0.4251
O -1.5294 -1.8911 0.6326
O 0.9075 2.2736 -0.9194
H 0.1599 -2.7437 -1.9078
H -0.3678 0.2122 1.6726
H -1.3113 3.1344 0.5139

Structure: CC(=O)C(O)(O)C[S@](C)=O

27
C7H16O3Si
H 2.9308 -2.1727 0.0009
H -2.6715 1.1744 -1.9888
C -1.3598 -0.1257 0.3703
Si 1.5123 -0.1487 0.0204
H 1.1037 -0.3758 2.4442
H 1.2393 -2.5839 0.3137
H -4.2387 1.1397 -1.1629
O -1.1702 -1.3882 0.9263
O -1.3854 0.8625 1.3890
C 1.7273 0.2674 1.8240
C 1.8993 -1.9489 -0.2761
H 1.7730 -2.2139 -1.3272
C -3.1634 1.1452 -1.0162
H 2.7682 0.1245 2.1202
H 3.6998 0.7169 -0.7627
H 2.4660 1.9728 -0.8492
H -0.3151 1.3002 -0.8177
C -0.2417 0.2351 -0.5873
H -2.0034 -1.8647 0.7827
O -3.4567 -1.0859 -0.2193
C 2.6558 0.9109 -1.0135
H -2.8501 2.0232 -0.4573
H -1.7619 0.4380 2.1654
H -0.3900 -0.3092 -1.5255
C -2.7471 -0.1047 -0.3038
H 1.4510 1.3014 2.0290
H 2.5286 0.7104 -2.0787

Structure: CC(=O)C(O)(O)C[Si](C)(C)C

23
C7H12O4
C 1.2841 0.5027 0.4932
H -1.8814 0.5900 0.3379
C 1.3857 0.4882 2.0073
C -0.0818 -0.0421 0.0775
H -1.0597 -2.6091 -2.1443
H 2.4545 2.3091 2.3170
H 0.5280 -0.5135 -1.9305
H 2.0609 -0.1434 0.0855
H -1.1046 -1.6121 -3.5919
C -0.2861 0.0127 -1.4361
H 1.4078 1.5115 0.1045
O -2.6509 -0.1431 -1.3252
H -0.2935 1.0548 -1.7541
O -0.2102 -1.3972 0.4186
O -1.0197 0.7605 0.7446
H 0.1308 -1.4987 1.3189
C 1.5700 1.8011 2.7027
H -2.6368 -2.1559 -2.8499
H 1.6547 1.6546 3.7745
C -1.6214 -1.8263 -2.6560
H 0.7075 2.4283 2.4724
C -1.6256 -0.6115 -1.7809
O 1.2876 -0.5607 2.6144

Structure: CC(=O)CC(O)(O)CC(C)=O

23
C7H12O4
H -0.0421 1.7519 1.4233
C -1.9290 0.7588 1.4399
O 1.2511 -1.3728 -2.3270
O -0.5432 1.2561 -1.0993
H -1.4303 1.5272 -0.8230
O -2.6146 1.5022 0.7643
C -0.0908 0.3138 -0.1683
H 0.0470 0.0586 1.9637
H 1.5576 0.7079 -2.5224
H -3.5954 -0.0516 2.4990
H -2.2984 -1.2090 2.0897
H 3.1826 -1.0999 -3.1580
C 1.4120 0.1771 -0.3894
C -0.4232 0.7442 1.2612
C 1.7273 -0.1057 -1.8300
H 3.1457 -1.7394 -1.4354
O -0.7348 -0.9311 -0.3265
C 2.6622 -1.1604 -2.2120
H -0.3915 -1.3399 -1.1302
C -2.5223 -0.1964 2.4290
H -2.0544 -0.0680 3.4053
H 1.7833 -0.6305 0.2417
H 1.9014 1.1068 -0.0958

Structure: CC(=O)CC(O)(O)C[C@H]1CO1